## Reaction enthalpies from bond strengths (computed, gas phase, 298.15 K, bond dissociation enthalpies in kcal/mol, machine-learned potential, ±0.6 kcal/mol)

O=C1CCC(C2CC2)CC1CO + OO (hydrogen peroxide) -> O (water) + O=C1CCC(C2CC2)CC1C(O)O; broken H-C in O=C1CCC(C2CC2)CC1CO 95.1, O-O in OO (hydrogen peroxide) 50.1; formed H-O in O (water) 118.6, C-O in O=C1CCC(C2CC2)CC1C(O)O 98.1; ΔH 145.2 - 216.7 = -71.5 kcal/mol